Calculated conformers of O=C(Br)/C=C/[C@@H](O)C(=O)O (gas phase, atoms numbered as in the SMILES, hydrogens last, ±0.1 kcal/mol)

| conformer | shape | ΔE (kcal/mol) |
| --- | --- | --- |
| 1 | O1-C2-C4-C5 179°; C4-C5-C6-O7 -3°; C5-C6-O7-H14 121°; C5-C6-C8-O9 -122°; C6-C8-O10-H15 -180°; hydrogen bond O7-H···O9 2.06 Å | 0.00 |
| 2 | O1-C2-C4-C5 0°; C4-C5-C6-O7 -3°; C5-C6-O7-H14 122°; C5-C6-C8-O9 -122°; C6-C8-O10-H15 -180°; hydrogen bond O7-H···O9 2.06 Å | 0.41 |
| 3 | O1-C2-C4-C5 180°; C4-C5-C6-O7 128°; C5-C6-O7-H14 117°; C5-C6-C8-O9 -116°; C6-C8-O10-H15 -180°; hydrogen bond O7-H···O9 2.05 Å | 1.79 |
| 4 | O1-C2-C4-C5 -3°; C4-C5-C6-O7 127°; C5-C6-O7-H14 117°; C5-C6-C8-O9 -116°; C6-C8-O10-H15 -180°; hydrogen bond O7-H···O9 2.05 Å | 2.17 |
| 5 | O1-C2-C4-C5 180°; C4-C5-C6-O7 3°; C5-C6-O7-H14 159°; C5-C6-C8-O9 41°; C6-C8-O10-H15 -178° | 3.06 |

15
O=C(Br)/C=C/[C@@H](O)C(=O)O conformer 1, 0.00 kcal/mol
O 0.1121 -3.8312 0.6181
C -0.4424 -2.7957 0.4567
Br -2.3603 -2.8029 0.0109
C 0.1891 -1.4729 0.5618
C -0.4319 -0.3131 0.3523
C 0.2730 1.0080 0.4762
O 1.5972 0.8781 0.8940
C 0.2257 1.7449 -0.8526
O 1.2154 2.0929 -1.4392
O -1.0228 1.9602 -1.2750
H 1.2355 -1.5047 0.8318
H -1.4806 -0.2814 0.0898
H -0.2902 1.6203 1.1905
H 2.1463 1.2702 0.2033
H -0.9658 2.4272 -2.1187

15
O=C(Br)/C=C/[C@@H](O)C(=O)O conformer 2, 0.41 kcal/mol
O 1.6118 -0.2728 -2.9125
C 0.5452 0.2161 -2.7400
Br -0.5696 0.7200 -4.2684
C -0.1117 0.5211 -1.4560
C 0.5231 0.2276 -0.3197
C -0.0629 0.5138 1.0324
O -1.2931 1.1664 0.9555
C -0.2166 -0.7782 1.8184
O -1.2734 -1.1576 2.2475
O 0.9430 -1.4213 1.9783
H -1.0864 0.9807 -1.4674
H 1.5063 -0.2252 -0.3458
H 0.6576 1.1286 1.5854
H -1.9339 0.6066 1.4119
H 0.7605 -2.2260 2.4804

15
O=C(Br)/C=C/[C@@H](O)C(=O)O conformer 3, 1.79 kcal/mol
O -3.4300 1.5670 -0.9657
C -2.7151 0.9028 -0.2909
Br -3.5005 -0.3586 0.9880
C -1.2453 0.9406 -0.3362
C -0.4283 0.2071 0.4195
C 1.0673 0.2869 0.3128
O 1.6321 0.5143 1.5738
C 1.6185 -1.0108 -0.2583
O 2.3445 -1.7393 0.3656
O 1.2124 -1.2362 -1.5090
H -0.8637 1.6423 -1.0675
H -0.8197 -0.4772 1.1615
H 1.3437 1.0893 -0.3765
H 2.1827 -0.2539 1.7737
H 1.6015 -2.0742 -1.7908

15
O=C(Br)/C=C/[C@@H](O)C(=O)O conformer 4, 2.17 kcal/mol
O -2.3461 1.8892 1.4236
C -2.1129 1.8305 0.2630
Br -3.2785 2.7235 -1.0316
C -0.9892 1.1363 -0.3939
C -0.0626 0.5330 0.3529
C 1.1154 -0.1944 -0.2259
O 2.3043 0.2746 0.3468
C 0.9876 -1.6875 0.0327
O 1.7623 -2.2970 0.7224
O -0.0615 -2.2292 -0.5887
H -0.9540 1.1468 -1.4728
H -0.1275 0.5683 1.4342
H 1.1353 -0.0523 -1.3097
H 2.6989 -0.4715 0.8170
H -0.0715 -3.1700 -0.3699